**Conformers, computed (isolated molecules, atoms numbered as in the SMILES, hydrogens last, ±0.4 kJ/mol)**

**C#Cc1nc(C=C)co1**

conformer: shape, relative energy (kJ/mol)
1: N4-C5-C6-C7 0°, 0.0
2: N4-C5-C6-C7 -180°, 7.0

**C#Cc1nc(C=O)co1**

1: N4-C5-C6-O7 -180°, 0.0
2: N4-C5-C6-O7 0°, 9.8

**C#Cc1nc(O)co1**

1: N4-C5-O6-H10 0°, 0.0
2: N4-C5-O6-H10 179°, 13.1

**C#Cc1nc(OC(C)=O)co1**

1: N4-C5-O6-C7 179°; C5-O6-C7-C8 180°, 0.0
2: N4-C5-O6-C7 -78°; C5-O6-C7-C8 173°, 9.4
3: N4-C5-O6-C7 64°; C5-O6-C7-C8 7°, 21.7

**C#Cc1nc(OC)co1**

1: N4-C5-O6-C7 1°, 0.0
2: N4-C5-O6-C7 -180°, 2.4

**C=Cc1coc(C#N)n1**

1: C1-C2-C3-C4 180°, 0.0
2: C1-C2-C3-C4 0°, 6.7